## Calculated bond strengths of O=[N+]([O-])CC1CC1 (gas phase, 298.15 K, machine-learned potential, ±1.8 kJ/mol)

bond: radicals formed | bond dissociation enthalpy (kJ/mol)
C-C: [CH2][N+](=O)[O-] + [CH]1CC1 | 418
C-H: O=[N+]([O-])[CH]C1CC1 + hydrogen atom, [H] | 392
C-H: O=[N+]([O-])C[C]1CC1 + hydrogen atom, [H] | 450
C-H: O=[N+]([O-])CC1[CH]C1 + hydrogen atom, [H] | 457
C-N: O=[N+][O-] + [CH2]C1CC1 | 248